Geometry (calculated, gas phase, Å, at the energy minimum)

**C[C@H](CF)N[N+](=O)[O-], C3H7FN2O2**

Rotational constants (GHz): 3.257, 1.378, 1.254

15
C[C@H](CF)N[N+](=O)[O-]
H 2.090 -0.798 0.303
N -0.950 0.674 -0.130
C -0.514 -1.683 0.009
H -0.805 -1.719 1.058
C 1.331 -0.034 0.469
F 1.004 -0.041 1.820
C 0.086 -0.333 -0.341
O -1.293 2.852 -0.017
H 1.737 0.947 0.230
H 0.218 -2.469 -0.163
H 0.353 -0.300 -1.395
H -1.389 -1.879 -0.606
N -0.674 1.958 -0.565
O 0.118 2.081 -1.484
H -1.313 0.744 0.812

**C[C@H](CF)S(C)(=O)=O, C4H9FO2S**

Rotational constants (GHz): 2.272, 1.597, 1.198

17
C[C@H](CF)S(C)(=O)=O
H -2.395 0.677 -0.475
C 0.027 -1.141 1.152
H 2.448 -0.104 -0.343
O 0.683 1.769 0.750
H -1.946 0.718 1.232
H 1.694 -0.203 -1.968
C -1.974 0.094 0.340
C 1.910 0.434 -1.115
H -0.664 -1.916 1.483
H -2.617 -0.763 0.531
F 1.211 -1.769 0.787
H -0.596 -1.028 -0.903
C -0.573 -0.393 -0.016
H 2.458 1.318 -1.434
S 0.394 1.055 -0.462
H 0.244 -0.458 1.972
O -0.301 1.710 -1.532

**C[C@H](CN(C)C)C(=O)O, C6H13NO2**

Rotational constants (GHz): 2.559, 1.074, 0.906

22
C[C@H](CN(C)C)C(=O)O
H -1.268 0.150 2.993
H 0.684 1.953 1.625
H 1.255 -0.493 -3.169
H -1.074 2.158 1.780
H 0.468 -0.197 2.884
H -0.326 2.191 0.186
C -0.287 1.724 1.167
H 1.553 -1.715 -1.946
H 2.360 -0.146 -1.828
C 0.272 -0.105 -1.291
H 0.189 0.971 -1.468
C -0.500 -0.319 2.382
C 1.434 -0.645 -2.109
C -1.051 -0.704 -1.769
H 1.517 0.013 0.469
O -2.083 -0.570 -0.929
H -0.721 -1.381 2.299
C 0.512 -0.341 0.202
H -1.744 -0.178 -0.084
H 0.487 -1.416 0.391
O -1.177 -1.236 -2.840
N -0.500 0.287 1.056

**C[C@H](CN(C)C)C(F)(F)F, C6H12F3N**

Rotational constants (GHz): 2.357, 0.714, 0.691

22
C[C@H](CN(C)C)C(F)(F)F
H 0.094 -2.460 0.839
H -0.048 -1.071 1.937
C -2.077 1.158 -0.786
H 0.555 1.604 1.370
C -0.954 0.727 0.128
F -2.947 1.959 -0.156
H 0.411 0.320 -1.467
H -1.452 0.192 0.938
H 0.265 2.491 -0.121
H -0.897 2.607 1.207
C 0.622 -1.585 1.250
H 1.477 -1.938 1.823
H -0.591 -1.067 -1.028
N 1.082 -0.683 0.210
C 2.074 -1.350 -0.615
H 2.909 -1.667 0.007
F -1.631 1.831 -1.857
H 2.449 -0.661 -1.369
C -0.218 1.938 0.684
C -0.017 -0.220 -0.622
H 1.668 -2.237 -1.126
F -2.777 0.112 -1.247